Proton affinities (computed, gas phase, 298.15 K, ±0.5 kcal/mol)

COC1CCN(N)CC1:

ion formed: atom | proton affinity (kcal/mol)
- COC1CC[NH+](N)CC1: N | 228.3
- COC1CCN([NH3+])CC1: N | 222.1

CCC1COCO1:

- CCC1COC[OH+]1: O | 193.5
- CCC1C[OH+]CO1: O | 192.3

CC(C)OC(=O)Cc1ccccc1:

- CC(C)OC(=[OH+])Cc1ccccc1: O | 209.2
- CC(C)[OH+]C(=O)Cc1ccccc1: O | 191.6

COC(=O)c1cnnc2cnccc12:

- COC(=O)c1cnnc2c[nH+]ccc12: N | 218.3
- COC(=O)c1c[nH+]nc2cnccc12: N | 217.6
- COC(=O)c1cn[nH+]c2cnccc12: N | 214.6
- COC(=[OH+])c1cnnc2cnccc12: O | 188.0
- C[OH+]C(=O)c1cnnc2cnccc12: O | 167.9

COC(=O)NC(N)=O:

- COC(=O)NC(N)=[OH+]: O | 209.8
- COC(=[OH+])NC(N)=O: O | 206.9

Nc1cc(CO)n[nH]1:

- Nc1cc(CO)[nH+][nH]1: N | 227.9
- [NH3+]c1cc(CO)n[nH]1: N | 198.7